**Bonds broken and formed (calculated, isolated molecules, 298.15 K, bond dissociation enthalpies in kcal/mol, machine-learned potential, ±0.5 kcal/mol)**

OC1CC1C=CS + S (hydrogen sulfide) -> SC=CS + OC1CC1 (hydroxycyclopropane); broken C-C in OC1CC1C=CS 111.3, S-H in S (hydrogen sulfide) 90.9; formed C-S in SC=CS 87.5, C-H in OC1CC1 (hydroxycyclopropane) 108.8; ΔH 202.2 - 196.3 = 5.9 kcal/mol